## Computed reaction energies (isolated molecules, 298.15 K, machine-learned potential, ±0.6 kcal/mol)

{"reaction": "C=CN1CCCO1 + hydrogen chloride, Cl -> ClCCN1CCCO1", "heat_of_reaction_kcal_per_mol": -14.0, "delta_g_kcal_per_mol": -3.5}
{"reaction": "CS(=O)(=O)C1COOC1 + chlorine, ClCl -> O=S(=O)(CCl)C1COOC1 + hydrogen chloride, Cl", "heat_of_reaction_kcal_per_mol": -21.6, "delta_g_kcal_per_mol": -21.0}
{"reaction": "C#Cc1cc(Br)ccn1 + chlorine, ClCl -> C#Cc1cc(Br)c(Cl)cn1 + hydrogen chloride, Cl", "heat_of_reaction_kcal_per_mol": -26.5, "delta_g_kcal_per_mol": -26.0}
{"reaction": "CC(=O)OCBCl + water, O -> acetic acid, CC(=O)O + OCBCl", "heat_of_reaction_kcal_per_mol": 4.6, "delta_g_kcal_per_mol": 3.4}
{"reaction": "COC(=O)c1cccc(NC(C)=O)n1 + water, O -> acetic acid, CC(=O)O + COC(=O)c1cccc(N)n1", "heat_of_reaction_kcal_per_mol": 1.6, "delta_g_kcal_per_mol": 0.2}
{"reaction": "C#CCOC(=O)OCC1CO1 + chlorine, ClCl -> C#CCOC(=O)OCC1OC1Cl + hydrogen chloride, Cl", "heat_of_reaction_kcal_per_mol": -29.6, "delta_g_kcal_per_mol": -28.8}